Computed reaction enthalpies from bond strengths (isolated molecules, 298.15 K, bond dissociation enthalpies in kcal/mol, from a machine-learned potential, ±0.6 kcal/mol)

C=CCC=CC(=O)Cc1ccccc1 + CCl → C + C=CCC=CC(=O)Cc1cccc(Cl)c1; broken H-C in C=CCC=CC(=O)Cc1ccccc1 112.6, C-Cl in CCl 83.6; formed H-C in C 104.7, C-Cl in C=CCC=CC(=O)Cc1cccc(Cl)c1 97.0; ΔH 196.2 - 201.7 = -5.5 kcal/mol

Cc1ccc2nc(C(C)C)[nH]c2c1 + Br → Cc1ccc2nc(C(C)Br)[nH]c2c1 + C; broken C-C in Cc1ccc2nc(C(C)C)[nH]c2c1 76.1, Br-H in Br 87.2; formed C-Br in Cc1ccc2nc(C(C)Br)[nH]c2c1 57.9, C-H in C 104.7; ΔH 163.3 - 162.6 = 0.7 kcal/mol